Heats of reaction, calculated (isolated molecules, 298.15 K, ±0.03 eV)

reaction: type, reaction enthalpy (eV), ΔG (eV)
C=CCC(=O)c1cccc(C=C)c1 + Cl = C=CCC(=O)c1cccc(CCCl)c1: addition of hydrogen chloride to the C=C bond, -0.557, -0.096
C=CCC(=O)c1cccc(C=C)c1 + Br = C=Cc1cccc(C(=O)CCCBr)c1: addition of hydrogen bromide to the C=C bond, -0.821, -0.316
C=CCC(=O)c1cccc(C=C)c1 + C = C=CCC + C=Cc1cccc(C=O)c1: exchange of groups with methane, 0.337, 0.239
C=CCC(=O)c1cccc(C=C)c1 + [H][H] = C=CCC(O)c1cccc(C=C)c1: hydrogenation of the C=O bond, -0.605, -0.217
C=CCC(=O)c1cccc(CC)c1 + O = CCc1cccc(C(=O)CCCO)c1: addition of water to the C=C bond, -0.451, 0.072
C=CCC(=O)c1cccc(CC)c1 + CO = C=CCC(O)(OC)c1cccc(CC)c1: addition of methanol to the carbonyl group, -0.336, 0.242
C=CCC(=O)c1cccc(CC)c1 + [H][H] = C=CCC(O)c1cccc(CC)c1: hydrogenation of the C=O bond, -0.591, -0.204
C=CCC(=O)c1cccc(CC)c1 + C=CC=C = CCc1cccc(C(=O)CC2CC=CCC2)c1: Diels-Alder reaction with 1,3-butadiene, -1.763, -1.093
C=CCC(=O)c1cccc(CN)c1 + Cl = CC(Cl)CC(=O)c1cccc(CN)c1: addition of hydrogen chloride to the C=C bond, -0.799, -0.311
C=CCC(=O)c1cccc(CN)c1 + C = C=CCC=O + Cc1cccc(CN)c1: exchange of groups with methane, 0.473, 0.318
C=CCC(=O)c1cccc(CN)c1 + O = C=CCC(O)(O)c1cccc(CN)c1: hydration of the carbonyl group, -0.212, 0.312
C=CCC(=O)c1cccc(CN)c1 + ClCl = C=CCC(=O)c1ccc(Cl)c(CN)c1 + Cl: chlorination of the aromatic ring, -1.290, -1.248
C=CCC(=O)c1cccc(CO)c1 + Cl = CC(Cl)CC(=O)c1cccc(CO)c1: addition of hydrogen chloride to the C=C bond, -0.802, -0.320
C=CCC(=O)c1cccc(CO)c1 = C=CCC(=O)c1cccc(C=O)c1 + [H][H]: loss of hydrogen from the alcohol, 0.612, 0.254
C=CCC(=O)c1cccc(CO)c1 + O[N+](=O)[O-] = C=CCC(=O)c1cc(CO)cc([N+](=O)[O-])c1 + O: nitration of the aromatic ring with nitric acid, -1.288, -1.221
C=CCC(=O)c1cccc(CO)c1 + Br = CC(Br)CC(=O)c1cccc(CO)c1: addition of hydrogen bromide to the C=C bond, -0.881, -0.394
C=CCC(=O)c1cccc(Cc2ccccc2)c1 + Br = O=C(CCCBr)c1cccc(Cc2ccccc2)c1: addition of hydrogen bromide to the C=C bond, -0.820, -0.291
C=CCC(=O)c1cccc(Cc2ccccc2)c1 + [H][H] = C=CCC(O)c1cccc(Cc2ccccc2)c1: hydrogenation of the C=O bond, -0.597, -0.206
C=CCC(=O)c1cccc(Cc2ccccc2)c1 + CO = C=CCC(O)(OC)c1cccc(Cc2ccccc2)c1: addition of methanol to the carbonyl group, -0.422, 0.170
C=CCC(=O)c1cccc(Cc2ccccc2)c1 + C#N = C=CCC(O)(C#N)c1cccc(Cc2ccccc2)c1: addition of hydrogen cyanide to the carbonyl group, -0.420, 0.094
C=CCC(=O)c1cccc(Cl)c1 + Br = O=C(CCCBr)c1cccc(Cl)c1: addition of hydrogen bromide to the C=C bond, -0.817, -0.310
C=CCC(=O)c1cccc(Cl)c1 + Br = CC(Br)CC(=O)c1cccc(Cl)c1: addition of hydrogen bromide to the C=C bond, -0.865, -0.373
C=CCC(=O)c1cccc(Cl)c1 + C#N = C=CCC(O)(C#N)c1cccc(Cl)c1: addition of hydrogen cyanide to the carbonyl group, -0.434, 0.077
C=CCC(=O)c1cccc(Cl)c1 + CN = C=CCC(=NC)c1cccc(Cl)c1 + O: imine formation with methylamine, -0.054, 0.022